Computed reaction thermochemistry (gas phase, 298.15 K, ±0.03 eV)

| reaction | ΔH (eV) | ΔG (eV) |
| --- | --- | --- |
| methylcyclobutane, CC1CCC1 + O=C=CCCF = O=C=C(CCF)C1CCC1 + methane, C | -0.156 | -0.061 |
| CCC(C)C(=C=O)CCF = O=C=C(CCF)C1CCC1 + hydrogen, [H][H] | 1.504 | 1.176 |
| O=C=C(CCF)C1(Cl)CCC1 + hydrogen chloride, Cl = O=C=C(CCF)C1CCC1 + chlorine, ClCl | 1.418 | 1.365 |
| CCCCC(=C=O)CCF = O=C=C(CCF)C1CCC1 + hydrogen, [H][H] | 1.440 | 1.144 |
| COc1cccc(NCCN)c1[N+](=O)[O-] + water, O = COc1cccc(NCCN)c1 + nitric acid, O[N+](=O)[O-] | 1.091 | 1.024 |
| NCCNc1cccc(OCCl)c1 + hydrogen chloride, Cl = COc1cccc(NCCN)c1 + chlorine, ClCl | 1.256 | 1.223 |
| COc1cc(NCCN)ccc1Cl + hydrogen chloride, Cl = COc1cccc(NCCN)c1 + chlorine, ClCl | 1.188 | 1.163 |
| COc1cc(Cl)cc(NCCN)c1 + hydrogen chloride, Cl = COc1cccc(NCCN)c1 + chlorine, ClCl | 1.241 | 1.218 |
| OCC(C(F)F)C1CO1 = C=C(C(F)F)C1CO1 + water, O | 0.423 | -0.079 |
| FC(F)C(CBr)C1CO1 = C=C(C(F)F)C1CO1 + hydrogen bromide, Br | 0.750 | 0.297 |
| C=C(C(F)F)C1(Cl)CO1 + hydrogen chloride, Cl = C=C(C(F)F)C1CO1 + chlorine, ClCl | 1.305 | 1.278 |
| FC(F)C1(C2CO2)CC=CCC1 = C=C(C(F)F)C1CO1 + 1,3-butadiene, C=CC=C | 1.809 | 1.140 |